Relaxed molecules, calculated positions (Å). Atoms in no particular order

Positions:
H1 -0.218 -0.064 3.099
H2 -0.540 0.943 0.889
F3 1.661 -1.490 0.815
C4 0.749 -0.607 1.292
H5 0.821 1.369 -1.248
H6 -1.168 -0.930 -1.723
H7 1.263 -0.335 -1.266
H8 -2.255 0.694 -3.166
C9 0.521 -0.778 2.748
H10 1.450 -0.629 3.296
H11 -0.984 1.961 -2.721
C12 -1.365 0.954 -2.610
H13 0.168 -1.787 2.957
C14 0.468 0.364 -1.008
C15 0.188 0.267 0.464
C16 -0.759 0.070 -1.820

SMILES: C=CC/C=C(/C)F

---

Positions:
H1 -0.214 2.252 -3.233
C2 0.232 -2.206 2.670
C3 1.555 -2.255 2.253
C4 -0.129 1.167 -1.412
C5 0.810 0.181 -1.908
H6 -2.457 2.241 -0.383
H7 -1.794 -1.748 2.154
C8 -0.767 -1.752 1.820
H9 2.318 -2.625 2.922
C10 1.875 -1.828 0.972
H11 2.055 -1.479 -1.730
C12 -1.900 3.159 -0.572
C13 0.897 -1.336 0.101
H14 -1.212 -1.005 -0.131
H15 -0.459 1.101 -0.387
C16 -0.429 -1.324 0.543
C17 -0.545 2.168 -2.207
H18 -2.562 4.014 -0.495
C19 1.284 -0.892 -1.246
H20 1.197 0.357 -2.906
H21 -1.093 3.248 0.157
H22 2.905 -1.866 0.643
Cl23 -0.182 -2.738 4.266
O24 -1.388 3.170 -1.892

SMILES: CO/C=C/C=C\c1ccc(Cl)cc1

---

Positions:
H1 2.117 -1.384 -2.393
H2 -1.140 1.464 2.739
C3 1.061 -0.673 -0.665
H4 -0.079 -0.570 3.197
H5 -1.767 1.142 -0.910
C6 1.266 -0.821 -2.032
H7 -1.243 0.790 -3.289
H8 -0.020 -1.766 1.893
C9 -0.281 0.265 1.236
C10 0.275 -0.758 2.186
C11 -0.590 0.386 -2.527
N12 0.466 -0.305 -2.967
H13 1.365 -0.730 2.201
H14 1.757 -1.125 0.026
H15 -1.321 2.096 1.015
C16 -0.956 1.330 1.683
C17 -0.878 0.594 -1.186
C18 -0.031 0.065 -0.208

SMILES: C=C(C)c1ccncc1